Computed reaction thermochemistry (gas phase, 298.15 K, ±3 kJ/mol)

| reaction | type | reaction enthalpy (kJ/mol) |
| --- | --- | --- |
| CC(C)(C)C1CC(S(C)(=O)=O)CO1 + chlorine (ClCl) -> CC(C)(C)C1CC(S(=O)(=O)CCl)CO1 + hydrogen chloride (Cl) | chlorination of a saturated carbon | -92.4 |